**Computed geometry and vibrations (isolated molecules, Å, at the energy minimum)**

N#Cc1ccc(C/N=C\C(=O)O)cc1, C10H8N2O2:

Frequencies (harmonic, cm-1): 13, 24, 60, 77, 115, 149, 189, 245, 290, 352, 385, 408, 430, 463, 545, 549, 563, 606, 654, 687, 702, 727, 768, 830, 852, 860, 913, 919, 972, 995, 1005, 1010, 1041, 1128, 1167, 1196, 1218, 1231, 1259, 1311, 1331, 1332, 1382, 1426, 1440, 1445, 1549, 1614, 1662, 1702, 1806, 2280, 3034, 3081, 3151, 3178, 3202, 3209, 3220, 3768
Zero-point energy: 102.5 kcal/mol
Entropy at 298.15 K (vibrations below 60 cm^-1 counted as 60): 469.2 J/(mol K)
Rotational constants (GHz): 3.297, 0.238, 0.223

22
C10H8N2O2
H 0.888 -1.866 -0.039
C 0.122 0.046 0.537
C 0.859 0.875 2.687
C 2.373 -0.462 4.075
H -0.452 1.937 1.375
O -2.106 0.338 -4.690
C -1.887 0.448 -3.367
C -0.733 0.247 -0.689
C 0.125 1.033 1.522
H 0.862 1.642 3.447
O -2.492 1.203 -2.652
N 2.988 -0.605 5.046
H -2.810 0.960 -4.910
C 0.876 -1.108 0.730
H -1.774 0.018 -0.447
H -0.438 -1.158 -3.725
C 1.609 -0.288 2.874
C 1.617 -1.279 1.892
C -0.806 -0.502 -2.943
H -0.723 1.298 -0.981
N -0.302 -0.605 -1.785
H 2.203 -2.173 2.043

O=C(O)[C@@H](CCCl)C(F)(F)F, C5H6ClF3O2:

Frequencies (harmonic, cm-1): 36, 38, 61, 96, 161, 175, 207, 295, 342, 346, 416, 493, 536, 549, 591, 649, 674, 702, 765, 800, 912, 934, 992, 1059, 1122, 1147, 1176, 1201, 1218, 1269, 1292, 1313, 1350, 1359, 1413, 1429, 1480, 1503, 1818, 3069, 3102, 3106, 3128, 3166, 3764
Zero-point energy: 73.3 kcal/mol
Entropy at 298.15 K (vibrations below 60 cm^-1 counted as 60): 442.6 J/(mol K)
Rotational constants (GHz): 1.240, 0.653, 0.548

17
C5H6ClF3O2
H -0.825 -1.147 2.692
C 0.137 -0.859 0.791
H -0.413 -1.682 0.334
C 1.316 -0.324 -1.345
F 0.802 -1.399 -1.950
H 1.092 -1.239 1.148
C -0.907 0.684 -0.889
C 0.394 0.211 -0.264
H -1.642 0.031 1.655
H -1.674 2.167 -1.720
H 0.902 1.072 0.168
F 1.559 0.587 -2.289
C -0.676 -0.355 1.965
Cl 0.163 0.971 2.825
O -0.821 1.950 -1.320
O -1.902 0.017 -0.976
F 2.493 -0.683 -0.824

CN(C)c1csc(C#N)n1, C6H7N3S:

Frequencies (harmonic, cm-1): 63, 119, 123, 166, 199, 216, 258, 319, 367, 425, 439, 498, 557, 570, 575, 670, 724, 747, 884, 919, 1026, 1086, 1130, 1149, 1178, 1194, 1257, 1315, 1378, 1446, 1462, 1487, 1498, 1504, 1513, 1523, 1589, 2281, 2979, 2994, 3088, 3106, 3140, 3173, 3273
Zero-point energy: 79.5 kcal/mol
Entropy at 298.15 K (vibrations below 60 cm^-1 counted as 60): 409.6 J/(mol K)
Rotational constants (GHz): 2.406, 0.758, 0.584

17
C6H7N3S
C -0.373 -0.129 0.114
H 1.902 -1.084 1.302
C -0.990 -0.638 1.241
C -3.099 2.133 -0.275
H 2.127 1.085 -0.450
H 2.413 -1.856 -0.212
S -2.479 0.151 1.505
H 2.361 -0.119 -1.734
N -3.877 2.937 -0.573
H 0.933 -2.388 0.581
C -2.172 1.128 0.131
N -1.053 0.888 -0.501
N 0.805 -0.576 -0.443
H -0.653 -1.415 1.902
H 0.986 0.994 -1.803
C 1.551 -1.520 0.357
C 1.616 0.408 -1.143